## Acidities of CC(C)CNC(=O)c1cccc([N+](=O)[O-])c1 (calculated, isolated molecules, 298.15 K, machine-learned potential, ±3 kJ/mol)

ion formed: atom | deprotonation enthalpy (kJ/mol)
CC(C)C[N-]C(=O)c1cccc([N+](=O)[O-])c1: N | 1435.8